Calculated positions (Å) and forces (eV/Å, ±0.009), distorted molecules. Atoms in the order of the SMILES, hydrogens last

## C=C(C)c1ccc(COC)[nH]1

Energy above the relaxed shape: 0.473 eV

24
positions, forces
C 2.641 -0.960 -1.059 -0.636 -0.101 -0.189
C 1.375 -1.254 -1.442 0.248 1.146 1.887
C 1.056 -1.939 -2.676 -0.954 -1.145 -2.148
C 0.218 -0.890 -0.606 0.985 -0.150 -0.957
C -1.113 -1.091 -0.848 -0.155 1.891 3.396
C -1.853 -0.455 0.272 1.197 -1.066 -1.743
C -0.884 0.066 1.077 0.158 0.779 0.918
C -1.020 0.832 2.373 -0.975 -1.185 0.599
O -0.279 2.017 2.454 -0.241 0.322 -0.778
C -0.784 2.969 1.515 1.245 -0.719 -1.161
N 0.363 -0.192 0.548 -3.107 -0.601 -0.150
H 3.442 -1.257 -1.712 0.279 0.051 0.002
H 2.901 -0.432 -0.136 -0.173 -0.291 -0.383
H 0.391 -1.376 -3.388 0.720 -0.169 0.808
H 0.496 -2.872 -2.495 0.156 0.256 0.158
H 1.947 -2.242 -3.220 0.110 0.148 -0.059
H -1.505 -1.602 -1.630 -1.094 -1.326 -2.101
H -2.922 -0.452 0.403 0.087 0.126 0.121
H -2.113 1.010 2.526 0.581 0.113 -0.186
H -0.730 0.199 3.238 0.156 0.397 -0.528
H -1.796 3.210 1.706 -1.119 0.368 0.560
H -0.776 2.599 0.447 0.297 0.112 1.062
H -0.143 3.837 1.586 -0.035 0.172 0.032
H 1.155 0.179 0.933 2.272 0.872 0.843

## CC(C)/C=C\N(C)CC(F)(F)F

Energy above the relaxed shape: 6.405 eV

26
positions, forces
C 2.395 -0.328 1.734 5.569 -0.284 0.026
C 1.409 -0.996 0.889 -3.180 2.777 -2.705
C 1.493 -2.546 0.785 4.445 3.485 1.664
C -0.005 -0.384 1.441 2.311 -1.186 -8.233
C -0.994 0.015 0.551 -1.904 -0.336 7.344
N -1.373 0.156 -0.689 1.364 -0.019 -5.132
C -0.418 -0.289 -1.795 -0.781 1.691 1.862
C -2.401 1.222 -1.072 6.386 -1.355 1.110
C -1.689 2.667 -1.024 -4.725 -11.947 -10.360
F -0.850 2.825 -1.945 5.638 -0.453 -4.147
F -2.598 3.343 -1.378 -10.178 8.145 -2.827
F -1.297 2.958 -0.024 7.149 4.327 16.802
H 2.329 -0.635 2.784 0.053 -0.089 -0.099
H 3.545 -0.754 1.316 -2.807 1.216 1.450
H 2.525 0.804 1.748 -0.741 -1.492 -0.481
H 1.512 -0.512 -0.191 -0.038 -1.178 2.023
H 0.750 -2.880 0.202 -2.421 -1.358 -2.420
H 2.608 -2.669 0.292 -2.786 -0.644 1.712
H 1.250 -2.830 1.819 0.987 -0.853 -0.270
H -0.050 -0.541 2.416 -1.318 -0.187 4.107
H -1.928 0.167 1.210 1.064 0.387 -0.736
H 0.427 0.410 -1.914 -0.358 -0.201 -0.049
H -1.002 -0.326 -2.690 -0.107 -0.333 -0.612
H -0.048 -1.225 -1.445 0.236 -0.799 -0.309
H -2.986 1.056 -0.252 -2.729 0.542 1.491
H -2.677 0.924 -2.036 -1.128 0.145 -1.211